Conformers (computed, isolated molecules, atoms numbered as in the SMILES, hydrogens last, machine-learned potential, ±0.4 kJ/mol)

CO[C@@]1(C(=O)O)CCN[C@@H]2[C@@H]3CCCCN[C@H]3N[C@@H]2C1

conformer: shape | relative energy (kJ/mol)
1: C1-O2-C3-C4 -180°; O2-C3-C4-O5 -167°; C3-C4-O6-H24 -7°; hydrogen bond O6-H···O2 1.83 Å | 0.00
2: C1-O2-C3-C4 -62°; O2-C3-C4-O5 -23°; C3-C4-O6-H24 17°; hydrogen bond O6-H···N9 1.70 Å | 2.20
3: C1-O2-C3-C4 75°; O2-C3-C4-O5 -160°; C3-C4-O6-H24 -4°; hydrogen bond O6-H···O2 1.97 Å | 3.38
4: C1-O2-C3-C4 -71°; O2-C3-C4-O5 153°; C3-C4-O6-H24 5°; hydrogen bond O6-H···O2 2.03 Å | 9.84
5: C1-O2-C3-C4 -71°; O2-C3-C4-O5 -3°; C3-C4-O6-H24 179° | 9.84

CO[C@@]1(C(=O)O)CCN[C@@H]2[C@H]3CCCCN[C@H]3N[C@@H]2C1

1: C1-O2-C3-C4 64°; O2-C3-C4-O5 -147°; C3-C4-O6-H24 177° | 0.00
2: C1-O2-C3-C4 68°; O2-C3-C4-O5 9°; C3-C4-O6-H24 -178° | 0.64
3: C1-O2-C3-C4 -65°; O2-C3-C4-O5 153°; C3-C4-O6-H24 -176° | 2.80
4: C1-O2-C3-C4 65°; O2-C3-C4-O5 -100°; C3-C4-O6-H24 -175°; hydrogen bond N18-H···O5 2.15 Å | 5.06
5: C1-O2-C3-C4 -69°; O2-C3-C4-O5 140°; C3-C4-O6-H24 5°; hydrogen bond O6-H···O2 2.04 Å | 7.39